# Electron affinities of radicals, computed (gas phase, 298.15 K, ±2 kJ/mol)

| radical | anion | electron affinity (kJ/mol) |
| --- | --- | --- |
| CS(=O)(=O)OCCCC[NH] | CS(=O)(=O)OCCCC[NH-] | 96.6 |
| CSCCC[CH]C#N | CSCCC[CH-]C#N | 153.9 |
| CSCCC[CH]C(=O)OO | CSCCC[CH-]C(=O)OO | 204.5 |
| [CH2]S(=O)(=O)OCCCCN | [CH2-]S(=O)(=O)OCCCCN | 239.2 |
| CSCCCCC(=O)O[O] | CSCCCCC(=O)O[O-] | 246.4 |
| [CH2]S(=O)(=O)OCCCCCl | [CH2-]S(=O)(=O)OCCCCCl | 249.4 |